Enthalpies of isomers, computed (gas phase, 298.15 K):

**C7H7N3O (±2 kJ/mol)**

| isomer | ΔH relative to the lowest isomer listed (kJ/mol) |
| --- | --- |
| [N-]=[N+]=Nc1ccc(C2CC2)o1 | 308.6 |
| C#Cc1nncc(NO)c1C | 414.2 |
| C#CCc1cc(C(N)=O)n[nH]1 | 139.4 |
| COc1cccc2n[nH]nc12 | 125.6 |
| COc1cc2[nH]cnc2cn1 | 4.6 |
| C#Cc1c[nH]c(NC(C)=O)n1 | 88.0 |
| C=Cc1ccnc(C(N)=O)n1 | 0.0 |
| COc1ccnc2cn[nH]c12 | 87.6 |

**C11H9NO (±1 kJ/mol)**

| isomer | ΔH relative to the lowest isomer listed (kJ/mol) |
| --- | --- |
| C(=C/c1ccoc1)/c1cccnc1 | 13.0 |
| C(=C\c1ccoc1)/c1cccnc1 | 0.0 |

**C8H14O2 (±0.8 kJ/mol)**

| isomer | ΔH relative to the lowest isomer listed (kJ/mol) |
| --- | --- |
| CC(=O)O[C@@H]1CC[C@@H](C)C1 | 0.0 |
| CC(=O)O[C@@H]1CC[C@H](C)C1 | 0.7 |

**C15H18O (±1.1 kJ/mol)**

| isomer | ΔH relative to the lowest isomer listed (kJ/mol) |
| --- | --- |
| C=C(C)/C=C\[C@@H]1C[C@H]1c1ccc(OC)cc1 | 12.3 |
| C=C(C)/C=C/[C@@H]1C[C@@H]1c1ccc(OC)cc1 | 0.0 |
| C=C(C)/C=C\[C@@H]1C[C@@H]1c1ccc(OC)cc1 | 18.7 |
| C=C(C)/C=C/[C@@H]1C[C@H]1c1ccc(OC)cc1 | 3.4 |

**C6H14O4Si (±2 kJ/mol)**

| isomer | ΔH relative to the lowest isomer listed (kJ/mol) |
| --- | --- |
| C[Si](C)(C)CC(O)(O)C(=O)O | 0.0 |
| C[Si](C)(C)C(O)(O)CC(=O)O | 10.0 |

**C7H6F2O2 (±0.9 kJ/mol)**

| isomer | ΔH relative to the lowest isomer listed (kJ/mol) |
| --- | --- |
| C#CC(=O)/C=C/[C@@H](O)C(F)F | 0.0 |
| C#CC(=O)/C=C\[C@@H](O)C(F)F | 7.3 |

**C7H15NO2Si2 (±0.9 kJ/mol)**

| isomer | ΔH relative to the lowest isomer listed (kJ/mol) |
| --- | --- |
| C[Si](C)(C)[C@@H]1C(=O)NC(=O)[C@H]1[SiH3] | 0.0 |
| C[Si](C)(C)[C@@H]1C(=O)NC(=O)[C@@H]1[SiH3] | 17.4 |

**C8H14N8O2 (±1.2 kJ/mol)**

| isomer | ΔH relative to the lowest isomer listed (kJ/mol) |
| --- | --- |
| NN/C(=N/O)N1C[C@@H](NC(=O)n2cccn2)CN1 | 0.0 |
| NN/C(=N\O)N1C[C@@H](NC(=O)n2cccn2)CN1 | 0.1 |